Bond dissociation enthalpies (calculated, gas phase, 298.15 K, ±0.5 kcal/mol)

SCCCCS

bond,radicals formed,bond dissociation enthalpy (kcal/mol)
C-H,SC[CH]CCS + [H],97.9
C-H,S[CH]CCCS + [H],93.4
C-C,[CH2]CS + [CH2]CS,87.4
S-H,[S]CCCCS + [H],86.8
C-C,[CH2]S + [CH2]CCS,83.0
C-S,[SH] + [CH2]CCCS,74.6

[N-]=[N+]=CCCCCBr

bond,radicals formed,bond dissociation enthalpy (kcal/mol)
C-H,[N-]=[N+]=CC[CH]CCBr + [H],99.3
C-H,[N-]=[N+]=CCCC[CH]Br + [H],98.7
C-H,[N-]=[N+]=CCC[CH]CBr + [H],96.2
C-H,[N-]=[N+]=[C]CCCCBr + [H],95.5
C-C,[CH2]CCC=[N+]=[N-] + [CH2]Br,89.8
C-C,[CH2]CC=[N+]=[N-] + [CH2]CBr,87.7
C-C,[CH]=[N+]=[N-] + [CH2]CCCBr,85.8
C-H,[N-]=[N+]=C[CH]CCCBr + [H],73.3
C-C,[CH2]C=[N+]=[N-] + [CH2]CCBr,71.3
C-Br,[CH2]CCCC=[N+]=[N-] + [Br],71.1

[N-]=[N+]=NC(=O)CCCCC=O

bond,radicals formed,bond dissociation enthalpy (kcal/mol)
C-H,[N-]=[N+]=NC(=O)C[CH]CCC=O + [H],100.0
C-H,[N-]=[N+]=NC(=O)CC[CH]CC=O + [H],99.9
C-H,[N-]=[N+]=NC(=O)[CH]CCCC=O + [H],92.8
C-C,[N-]=[N+]=N[C]=O + [CH2]CCCC=O,91.0
C-H,[N-]=[N+]=NC(=O)CCC[CH]C=O + [H],90.9
C-C,[CH2]CC(=O)N=[N+]=[N-] + [CH2]CC=O,89.6
C-H,[N-]=[N+]=NC(=O)CCCC[C]=O + [H],89.5
C-C,[CH2]C(=O)N=[N+]=[N-] + [CH2]CCC=O,85.6
C-C,[CH2]CCCC(=O)N=[N+]=[N-] + [CH]=O,84.2
C-C,[CH2]CCC(=O)N=[N+]=[N-] + [CH2]C=O,83.5
C-N,[N]=[N+]=[N-] + O=[C]CCCCC=O,79.0

[N-]=[N+]=NCCCCC1CC1

bond,radicals formed,bond dissociation enthalpy (kcal/mol)
C-H,[N-]=[N+]=NCCCCC1[CH]C1 + [H],108.9
C-H,[N-]=[N+]=NCCCC[C]1CC1 + [H],106.4
C-H,[N-]=[N+]=NCC[CH]CC1CC1 + [H],99.3
C-H,[N-]=[N+]=NC[CH]CCC1CC1 + [H],99.2
C-C,[CH2]CCCN=[N+]=[N-] + [CH]1CC1,98.4
C-H,[N-]=[N+]=NCCC[CH]C1CC1 + [H],97.2
C-H,[N-]=[N+]=N[CH]CCCC1CC1 + [H],91.2
C-C,[CH2]CN=[N+]=[N-] + [CH2]CC1CC1,90.3
C-C,[CH2]CCN=[N+]=[N-] + [CH2]C1CC1,86.7
C-C,[CH2]N=[N+]=[N-] + [CH2]CCC1CC1,81.5
C-N,[N]=[N+]=[N-] + [CH2]CCCC1CC1,72.6

BrCCCC1CCC1

bond,radicals formed,bond dissociation enthalpy (kcal/mol)
C-H,BrCCCC1[CH]CC1 + [H],100.4
C-H,BrCCCC1C[CH]C1 + [H],100.1
C-H,Br[CH]CCC1CCC1 + [H],98.7
C-H,BrCC[CH]C1CCC1 + [H],98.3
C-H,BrCCC[C]1CCC1 + [H],98.0
C-H,BrC[CH]CC1CCC1 + [H],95.8
C-C,[CH2]CCBr + [CH]1CCC1,90.6
C-C,[CH2]Br + [CH2]CC1CCC1,90.0
C-C,[CH2]CBr + [CH2]C1CCC1,86.5
C-Br,[Br] + [CH2]CCC1CCC1,71.5

BrCCCOc1ccccc1

bond,radicals formed,bond dissociation enthalpy (kcal/mol)
C-H,BrCCCOc1cc[c]cc1 + [H],113.7
C-H,BrCCCOc1[c]cccc1 + [H],112.7
C-H,BrCCCOc1c[c]ccc1 + [H],112.5
C-O,[O]CCCBr + [c]1ccccc1,102.0
C-H,Br[CH]CCOc1ccccc1 + [H],99.4
C-H,BrC[CH]COc1ccccc1 + [H],97.9
C-H,BrCC[CH]Oc1ccccc1 + [H],96.7
C-C,[CH2]Br + [CH2]COc1ccccc1,91.4
C-C,[CH2]CBr + [CH2]Oc1ccccc1,86.6
C-Br,[Br] + [CH2]CCOc1ccccc1,71.8
C-O,[CH2]CCBr + [O]c1ccccc1,68.1

C#CCCCC

bond,radicals formed,bond dissociation enthalpy (kcal/mol)
C-H,[C]#CCCCC + [H],133.1
C-C,[C]#C + [CH2]CCC,125.2
C-H,C#CCCC[CH2] + [H],101.4
C-H,C#CC[CH]CC + [H],99.9
C-H,C#CCC[CH]C + [H],98.8
C-C,C#CC[CH2] + [CH2]C,89.6
C-C,C#CCC[CH2] + [CH3],89.6
C-H,C#C[CH]CCC + [H],89.4
C-C,C#C[CH2] + [CH2]CC,78.5

C#CCCCCC1CC1

bond,radicals formed,bond dissociation enthalpy (kcal/mol)
C-H,[C]#CCCCCC1CC1 + [H],133.1
C-C,[C]#C + [CH2]CCCC1CC1,125.3
C-H,C#CCCCCC1[CH]C1 + [H],108.8
C-H,C#CCCCC[C]1CC1 + [H],106.0
C-H,C#CC[CH]CCC1CC1 + [H],99.8
C-H,C#CCC[CH]CC1CC1 + [H],99.1
C-C,C#CCCC[CH2] + [CH]1CC1,98.2
C-H,C#CCCC[CH]C1CC1 + [H],96.8
C-C,C#CC[CH2] + [CH2]CC1CC1,90.1
C-H,C#C[CH]CCCC1CC1 + [H],88.7
C-C,C#CCC[CH2] + [CH2]C1CC1,86.4
C-C,C#C[CH2] + [CH2]CCC1CC1,78.5